Isomers, computed (gas phase, 298.15 K, machine-learned potential, ±0.3 kcal/mol)

**C7H10O5S**

| isomer | enthalpy above the lowest of these (kcal/mol) |
| --- | --- |
| CC(=O)O/C=C\C(=O)OC[S@@](C)=O | 0.6 |
| CC(=O)O/C=C/C(=O)OC[S@@](C)=O | 0.0 |

**C7H10O**

| isomer | enthalpy above the lowest of these (kcal/mol) |
| --- | --- |
| C=C(C1CC1)[C@@H]1CO1 | 50.7 |
| C1=C([C@@H]2CO2)CCC1 | 28.0 |
| O=C(C1CC1)C1CC1 | 25.3 |
| C=C(C(C)=O)C1CC1 | 20.9 |
| CC(=O)[C@@H]1C=CCC1 | 0.0 |

**C6H11ClFN**

| isomer | enthalpy above the lowest of these (kcal/mol) |
| --- | --- |
| N[C@@H]1CC[C@H](Cl)C[C@H]1F | 1.0 |
| N[C@@H]1CC[C@H](Cl)C[C@@H]1F | 0.8 |
| N[C@@H]1CC[C@@H](Cl)C[C@@H]1F | 0.0 |
| N[C@@H]1CC[C@@H](Cl)C[C@H]1F | 0.0 |

**C10H12O**

| isomer | enthalpy above the lowest of these (kcal/mol) |
| --- | --- |
| CC#C/C=C/[C@@H]1C[C@@H]1C(C)=O | 1.3 |
| CC#C/C=C\[C@@H]1C[C@H]1C(C)=O | 0.8 |
| CC#C/C=C\[C@@H]1C[C@@H]1C(C)=O | 0.5 |
| CC#C/C=C/[C@@H]1C[C@H]1C(C)=O | 0.0 |

**C3H6FNO**

| isomer | enthalpy above the lowest of these (kcal/mol) |
| --- | --- |
| C/[N+]([O-])=C/CF | 42.9 |
| CO/C=N/CF | 7.1 |
| NCC(=O)CF | 0.0 |

**C19H24N2OS**

| isomer | enthalpy above the lowest of these (kcal/mol) |
| --- | --- |
| CSc1c([C@@H](C)[C@H]2CCN[C@@H]3OCC[C@@H]23)cnc2ccccc12 | 8.9 |
| CSc1c([C@@H](C)[C@@H]2CCN[C@H]3OCC[C@H]23)cnc2ccccc12 | 8.2 |
| CSc1c([C@@H](C)[C@@H]2CCN[C@@H]3OCC[C@H]23)cnc2ccccc12 | 1.1 |
| CSc1c([C@@H](C)[C@@H]2CCN[C@H]3OCC[C@@H]23)cnc2ccccc12 | 0.0 |